# Computed electron affinities of radicals (isolated molecules, 298.15 K, from a machine-learned potential, ±0.6 kcal/mol)

| radical | anion | electron affinity (kcal/mol) |
| --- | --- | --- |
| [NH]c1ccc(C2CCN=N2)cc1 | [NH-]c1ccc(C2CCN=N2)cc1 | 42.5 |
| C#Cc1ccc(C[NH])nc1 | C#Cc1ccc(C[NH-])nc1 | 28.0 |
| CCOC(=O)c1c(C(=O)OC2CCC[N]CC2)cnnc1B(O)O | CCOC(=O)c1c(C(=O)OC2CCC[N-]CC2)cnnc1B(O)O | 26.8 |
| CCOC(=O)c1c(C(=O)OC2CCCNCC2)cnnc1B([O])O | CCOC(=O)c1c(C(=O)OC2CCCNCC2)cnnc1B([O-])O | 86.6 |
| CC#C[N]C(=S)NC(N)=O | CC#C[N-]C(=S)NC(N)=O | 79.8 |
| CC#CNC(=S)[N]C(N)=O | CC#CNC(=S)[N-]C(N)=O | 73.9 |
| CC#CNC(=S)NC([NH])=O | CC#CNC(=S)NC([NH-])=O | 87.5 |
| N#C[CH]CC(=O)NCOc1ccccc1 | N#C[CH-]CC(=O)NCOc1ccccc1 | 51.3 |
| N#CC[CH]C(=O)NCOc1ccccc1 | N#CC[CH-]C(=O)NCOc1ccccc1 | 56.0 |
| N#CCCC(=O)[N]COc1ccccc1 | N#CCCC(=O)[N-]COc1ccccc1 | 84.1 |